Conformers of C=C(C)/C=C/[C@@H](C=O)OC(F)(F)F (calculated, isolated molecules, atoms numbered as in the SMILES, hydrogens last, ±0.4 kJ/mol):

conformer  shape                                                                                          ΔE (kJ/mol)
1          C1-C2-C4-C5 -180°; C4-C5-C6-C7 -115°; C5-C6-C7-O8 -82°; C5-C6-O9-C10 158°; C6-O9-C10-F11 -64°  0.00
2          C1-C2-C4-C5 -180°; C4-C5-C6-C7 109°; C5-C6-C7-O8 -94°; C5-C6-O9-C10 161°; C6-O9-C10-F11 -63°   3.59
3          C1-C2-C4-C5 -180°; C4-C5-C6-C7 -20°; C5-C6-C7-O8 113°; C5-C6-O9-C10 143°; C6-O9-C10-F11 -67°   11.07
4          C1-C2-C4-C5 -38°; C4-C5-C6-C7 25°; C5-C6-C7-O8 -85°; C5-C6-O9-C10 155°; C6-O9-C10-F11 55°      16.89
5          C1-C2-C4-C5 38°; C4-C5-C6-C7 120°; C5-C6-C7-O8 -30°; C5-C6-O9-C10 99°; C6-O9-C10-F11 -58°      17.25